# Computed conformers (gas phase, atoms numbered as in the SMILES, hydrogens last, ±0.4 kJ/mol)

## CC(=S)OCc1ccc(N)cc1

conformer,shape,energy above the lowest (kJ/mol)
1,C1-C2-O4-C5 -180°; C2-O4-C5-C6 -178°; O4-C5-C6-C7 -89°; C8-C9-N10-H20 -157°,0.0
2,C1-C2-O4-C5 176°; C2-O4-C5-C6 -84°; O4-C5-C6-C7 -65°; C8-C9-N10-H20 26°,1.0
3,C1-C2-O4-C5 -177°; C2-O4-C5-C6 88°; O4-C5-C6-C7 -109°; C8-C9-N10-H20 -157°,1.2
4,C1-C2-O4-C5 -11°; C2-O4-C5-C6 -74°; O4-C5-C6-C7 -36°; C8-C9-N10-H20 26°,28.7
5,C1-C2-O4-C5 -2°; C2-O4-C5-C6 -178°; O4-C5-C6-C7 -114°; C8-C9-N10-H20 156°,33.0

## CC(C)(C)CC(=S)OCC(=O)O

conformer,shape,energy above the lowest (kJ/mol)
1,C1-C2-C5-C6 -176°; C2-C5-C6-S7 98°; C5-C6-O8-C9 177°; C6-O8-C9-C10 -74°; O8-C9-C10-O11 -12°,0.0
2,C1-C2-C5-C6 57°; C2-C5-C6-S7 -99°; C5-C6-O8-C9 180°; C6-O8-C9-C10 73°; O8-C9-C10-O11 -166°,4.7
3,C1-C2-C5-C6 64°; C2-C5-C6-S7 -93°; C5-C6-O8-C9 179°; C6-O8-C9-C10 -76°; O8-C9-C10-O11 -12°,4.7
4,C1-C2-C5-C6 -179°; C2-C5-C6-S7 -94°; C5-C6-O8-C9 -178°; C6-O8-C9-C10 -73°; O8-C9-C10-O11 166°,7.4

## CC(C)(C)CC(=S)OCC(N)=O

conformer,shape,energy above the lowest (kJ/mol)
1,C1-C2-C5-C6 62°; C2-C5-C6-S7 98°; C5-C6-O8-C9 179°; C6-O8-C9-C10 -173°; O8-C9-C10-N11 7°,0.0
2,C1-C2-C5-C6 -55°; C2-C5-C6-S7 100°; C5-C6-O8-C9 175°; C6-O8-C9-C10 -70°; O8-C9-C10-N11 157°,1.7

## CC(C)(C)CC(=S)OCCCl

conformer,shape,energy above the lowest (kJ/mol)
1,C1-C2-C5-C6 179°; C2-C5-C6-S7 96°; C5-C6-O8-C9 178°; C6-O8-C9-C10 -177°; O8-C9-C10-Cl11 68°,0.0
2,C1-C2-C5-C6 179°; C2-C5-C6-S7 94°; C5-C6-O8-C9 -179°; C6-O8-C9-C10 -83°; O8-C9-C10-Cl11 -66°,0.8
3,C1-C2-C5-C6 -175°; C2-C5-C6-S7 -90°; C5-C6-O8-C9 -178°; C6-O8-C9-C10 -179°; O8-C9-C10-Cl11 180°,2.0
4,C1-C2-C5-C6 -178°; C2-C5-C6-S7 -93°; C5-C6-O8-C9 -179°; C6-O8-C9-C10 85°; O8-C9-C10-Cl11 177°,2.0
5,C1-C2-C5-C6 -179°; C2-C5-C6-S7 97°; C5-C6-O8-C9 179°; C6-O8-C9-C10 83°; O8-C9-C10-Cl11 64°,2.9